# Calculated tautomeric equilibria (isolated molecules, 298.15 K, from a machine-learned potential, ±0.013 eV)

| tautomer A | tautomer B | ΔH (A to B) (eV) | ΔG (A to B) (eV) |
| --- | --- | --- | --- |
| COC(O)=CF | COC(=O)CF | -1.158 | -1.187 |